**Reaction thermochemistry, computed (gas phase, 298.15 K, ±0.6 kcal/mol)**

| reaction | heat of reaction (kcal/mol) |
| --- | --- |
| c1occ2c1CCNC2 + ClCl → Clc1occ2c1CNCC2 + Cl | -27.7 |
| c1occ2c1CCNC2 + ClCl → ClC1Cc2cocc2CN1 + Cl | -35.8 |
| c1occ2c1COCN2 + ClCl → ClC1OCNc2cocc21 + Cl | -33.3 |
| c1occ2c1COCN2 + ClCl → ClC1Nc2cocc2CO1 + Cl | -36.4 |
| c1onc2c1CCCN2 + O[N+](=O)[O-] → O=[N+]([O-])c1onc2c1CCCN2 + O | -24.3 |
| c1onc2c1CCCN2 + ClCl → ClC1CCc2conc2N1 + Cl | -34.5 |
| c1onc2c1NC2 + ClCl → Clc1onc2c1NC2 + Cl | -25.2 |
| c1onc2c1NC2 + ClCl → ClC1Nc2conc21 + Cl | -28.0 |